# Computed bond dissociation enthalpies (isolated molecules, 298.15 K, ±0.5 kcal/mol)

## COC(=O)C(C)(C)CCN

| bond | radicals formed | bond dissociation enthalpy (kcal/mol) |
| --- | --- | --- |
| C-C | COC(=O)[C](C)CCN + [CH3] | 80.3 |
| C-C | COC(=O)[C](C)C + [CH2]CN | 80.6 |
| C-C | [CH2]C(C)(C)C(=O)OC + [CH2]N | 83.6 |
| C-N | [CH2]CC(C)(C)C(=O)OC + [NH2] | 86.4 |
| C-O | [CH3] + CC(C)(CCN)C([O])=O | 86.5 |
| C-H | COC(=O)C(C)(C)C[CH]N + [H] | 91.1 |
| C-C | CO[C]=O + C[C](C)CCN | 91.5 |
| C-H | [CH2]OC(=O)C(C)(C)CCN + [H] | 99.3 |
| C-O | C[O] + CC(C)([C]=O)CCN | 99.8 |
| C-H | COC(=O)C(C)(C)[CH]CN + [H] | 100.6 |
| N-H | COC(=O)C(C)(C)CC[NH] + [H] | 101.0 |
| C-H | [CH2]C(C)(CCN)C(=O)OC + [H] | 102.4 |

## COC(=O)C(C)(C)CCl

| bond | radicals formed | bond dissociation enthalpy (kcal/mol) |
| --- | --- | --- |
| C-C | COC(=O)[C](C)C + [CH2]Cl | 78.8 |
| C-C | COC(=O)[C](C)CCl + [CH3] | 81.3 |
| C-Cl | [CH2]C(C)(C)C(=O)OC + [Cl] | 85.5 |
| C-C | CO[C]=O + C[C](C)CCl | 87.9 |
| C-O | [CH3] + CC(C)(CCl)C([O])=O | 88.1 |
| C-H | COC(=O)C(C)(C)[CH]Cl + [H] | 98.6 |
| C-H | [CH2]OC(=O)C(C)(C)CCl + [H] | 99.7 |
| C-O | C[O] + CC(C)([C]=O)CCl | 100.0 |
| C-H | [CH2]C(C)(CCl)C(=O)OC + [H] | 102.2 |